Bond strengths (computed, gas phase, 298.15 K, some bonds left out, ±2 kJ/mol)

O=C(CCl)CCl

bond: radicals formed | bond dissociation enthalpy (kJ/mol)
C-C: O=[C]CCl + [CH2]Cl | 331.7
C-Cl: [CH2]C(=O)CCl + chlorine atom ([Cl]) | 313.0
C-H: O=C([CH]Cl)CCl + hydrogen atom ([H]) | 376.4

CC(=O)NN1CCC(N(C)C)CC1

C-C: methyl radical ([CH3]) + CN(C)C1CCN(N[C]=O)CC1 | 365.0
C-N: acetyl radical (C[C]=O) + CN(C)C1CCN([NH])CC1 | 318.5
N-N: CC([NH])=O + CN(C)C1CC[N]CC1 | 303.1
C-N: CC(=O)NN1CC[CH]CC1 + C[N]C | 325.3
C-N: C[N]C1CCN(NC(C)=O)CC1 + methyl radical ([CH3]) | 321.2
C-H: [CH2]C(=O)NN1CCC(N(C)C)CC1 + hydrogen atom ([H]) | 411.1
C-H: CC(=O)NN1[CH]CC(N(C)C)CC1 + hydrogen atom ([H]) | 392.4
C-H: CC(=O)NN1C[CH]C(N(C)C)CC1 + hydrogen atom ([H]) | 421.6
C-H: CC(=O)NN1CC[C](N(C)C)CC1 + hydrogen atom ([H]) | 383.1
C-H: [CH2]N(C)C1CCN(NC(C)=O)CC1 + hydrogen atom ([H]) | 382.4

C#CCC1=CC1

C-C: [C]#C + [CH2]C1=CC1 | 451.4
C-C: C#C[CH2] + [C]1=CC1 | 372.2
C-H: [C]#CCC1=CC1 + hydrogen atom ([H]) | 558.4
C-H: C#C[CH]C1=CC1 + hydrogen atom ([H]) | 326.2
C-H: C#CCC1=[C]C1 + hydrogen atom ([H]) | 458.3
C-H: C#CCC1=C[CH]1 + hydrogen atom ([H]) | 416.0

COc1ccc(C=CS)cc1

C-O: methyl radical ([CH3]) + [O]c1ccc(C=CS)cc1 | 252.0
C-O: methoxy radical (C[O]) + SC=Cc1cc[c]cc1 | 427.2
C-C: COc1cc[c]cc1 + [CH]=CS | 491.3
C-S: [CH]=Cc1ccc(OC)cc1 + sulfanyl radical ([SH]) | 361.4
C-H: [CH2]Oc1ccc(C=CS)cc1 + hydrogen atom ([H]) | 408.1
C-H: COc1[c]cc(C=CS)cc1 + hydrogen atom ([H]) | 471.0
C-H: COc1c[c]c(C=CS)cc1 + hydrogen atom ([H]) | 462.4
C-H: COc1ccc([C]=CS)cc1 + hydrogen atom ([H]) | 430.3
C-H: COc1ccc(C=[C]S)cc1 + hydrogen atom ([H]) | 433.9
S-H: COc1ccc(C=C[S])cc1 + hydrogen atom ([H]) | 316.7

C#Cc1c[nH]c2cc(Br)ccc12

C-C: [C]#C + Brc1ccc2[c]c[nH]c2c1 | 620.3
C-Br: C#Cc1c[nH]c2c[c]ccc12 + bromine atom ([Br]) | 344.7
C-H: [C]#Cc1c[nH]c2cc(Br)ccc12 + hydrogen atom ([H]) | 524.4
C-H: C#Cc1[c][nH]c2cc(Br)ccc12 + hydrogen atom ([H]) | 503.4
N-H: C#CC1=C[N]c2cc(Br)ccc21 + hydrogen atom ([H]) | 371.4
C-H: C#Cc1c[nH]c2[c]c(Br)ccc12 + hydrogen atom ([H]) | 480.9
C-H: C#Cc1c[nH]c2cc(Br)[c]cc12 + hydrogen atom ([H]) | 478.6
C-H: C#Cc1c[nH]c2cc(Br)c[c]c12 + hydrogen atom ([H]) | 478.0

C#CNC(=O)Nc1ccc(C)cc1

C-N: [C]#C + Cc1ccc(NC([NH])=O)cc1 | 512.3
C-N: C#C[NH] + Cc1ccc(N[C]=O)cc1 | 328.1
C-N: C#CN[C]=O + Cc1ccc([NH])cc1 | 360.7
C-N: C#CNC([NH])=O + Cc1cc[c]cc1 | 460.5
C-C: C#CNC(=O)Nc1cc[c]cc1 + methyl radical ([CH3]) | 434.3
C-H: [C]#CNC(=O)Nc1ccc(C)cc1 + hydrogen atom ([H]) | 500.3
N-H: C#C[N]C(=O)Nc1ccc(C)cc1 + hydrogen atom ([H]) | 380.6
N-H: C#CNC(=O)[N]c1ccc(C)cc1 + hydrogen atom ([H]) | 394.4
C-H: C#CNC(=O)Nc1[c]cc(C)cc1 + hydrogen atom ([H]) | 472.8
C-H: C#CNC(=O)Nc1c[c]c(C)cc1 + hydrogen atom ([H]) | 470.6
C-H: C#CNC(=O)Nc1ccc([CH2])cc1 + hydrogen atom ([H]) | 371.9